# Isomers of C12H11FO (computed, isolated molecules, 298.15 K, ±0.01 eV)

| isomer | enthalpy above the lowest of these (eV) |
| --- | --- |
| CC#C[C@@H](O)/C=C\c1ccc(F)cc1 | 0.083 |
| CC#C[C@@H](O)/C=C/c1ccc(F)cc1 | 0.000 |